Computed forces (±0.2 kcal/mol/Å), one bond to hydrogen stretched or pressed. Atoms in the order of the SMILES, hydrogens last

molecule,bond,relaxed length (Å),length (Å),"force on H, away from its neighbour (kcal/mol/Å)",energy above the relaxed shape (kcal/mol)
Cc1ccc(N2C[C@@H]2c2cccs2)cc1,C11–H25,1.079,1.295,-98.1,13.0
C=C[C@@H](O)OC/C=C/Br,C3–H13,1.093,0.962,142.8,8.2
ClC[C@@H](Br)Cc1ccco1,C9–H18,1.074,1.288,-102.1,13.4